## Calculated geometry and vibrations (gas phase, Å, at the energy minimum)

### CS[C@H]1CC[C@H](S(C)(=O)=O)CC1, C8H16O2S2

Frequencies (harmonic, cm-1): 41, 56, 66, 122, 149, 176, 192, 204, 222, 235, 270, 298, 332, 352, 408, 440, 454, 472, 509, 550, 737, 753, 776, 804, 804, 868, 910, 917, 960, 969, 974, 977, 1004, 1028, 1047, 1075, 1113, 1122, 1166, 1178, 1216, 1240, 1254, 1308, 1308, 1316, 1336, 1350, 1359, 1366, 1376, 1381, 1388, 1399, 1461, 1466, 1477, 1487, 1493, 1495, 1500, 1510, 3014, 3026, 3035, 3038, 3044, 3045, 3049, 3064, 3090, 3093, 3098, 3112, 3132, 3147, 3167, 3182
Zero-point energy: 625 kJ/mol
Entropy at 298.15 K (vibrations below 60 cm^-1 counted as 60): 485.3 J/(mol K)
Rotational constants (GHz): 1.989, 0.316, 0.297

28
CS[C@H]1CC[C@H](S(C)(=O)=O)CC1 C8H16O2S2
H 0.2279 -0.3040 -2.1604
H 1.8609 0.2650 -1.8460
O 0.8293 -1.7364 2.7119
C 0.3175 -3.7582 1.1640
H 0.3046 -4.4543 1.9995
H 0.6517 4.3145 -0.7379
C -0.3289 -1.1115 0.4453
C 1.0160 -0.9069 -0.2435
H -1.4299 2.1438 0.1637
H -1.7376 0.8218 -0.9505
H -1.1009 4.0844 -0.9675
C -1.0295 1.2010 -0.2091
H -1.0439 -1.5871 -0.2331
H 1.3990 -1.8495 -0.6366
H -1.8714 0.0431 1.4152
H 1.3241 -3.6639 0.7697
C -0.1324 4.0976 -1.4609
S 0.2057 2.5464 -2.3108
H 1.7330 -0.5454 0.4962
C 0.8869 0.1000 -1.3855
S -0.2116 -2.2149 1.8458
H -0.3881 -4.0764 0.4016
H -0.2346 0.6156 1.7125
C -0.9029 0.2130 0.9476
O -1.5376 -2.4063 2.3611
C 0.3138 1.4242 -0.8932
H 1.0158 1.8684 -0.1798
H -0.1372 4.8762 -2.2194

### COC(=O)[C@@H]1[C@@H](S)[C@@H](C(C)C)Cc2nc(S)nnc2[C@H]1NN, C13H21N5O2S2

Frequencies (harmonic, cm-1): 30, 40, 49, 62, 73, 77, 90, 111, 121, 147, 152, 162, 166, 181, 204, 207, 215, 241, 246, 271, 277, 305, 322, 327, 328, 349, 357, 364, 391, 427, 437, 452, 455, 512, 544, 568, 609, 631, 651, 701, 710, 752, 769, 778, 806, 860, 865, 890, 916, 921, 933, 937, 954, 968, 975, 979, 988, 1037, 1072, 1087, 1100, 1110, 1127, 1147, 1165, 1184, 1185, 1190, 1199, 1204, 1220, 1226, 1242, 1272, 1287, 1303, 1306, 1315, 1323, 1342, 1349, 1358, 1365, 1372, 1377, 1394, 1410, 1412, 1426, 1477, 1481, 1492, 1496, 1506, 1507, 1513, 1516, 1523, 1545, 1562, 1657, 1803, 2700, 2716, 2977, 3025, 3029, 3037, 3038, 3044, 3064, 3085, 3098, 3102, 3105, 3117, 3120, 3129, 3147, 3177, 3486, 3520, 3594
Zero-point energy: 911 kJ/mol
Entropy at 298.15 K (vibrations below 60 cm^-1 counted as 60): 668.9 J/(mol K)
Rotational constants (GHz): 0.328, 0.180, 0.130

43
COC(=O)[C@@H]1[C@@H](S)[C@@H](C(C)C)Cc2nc(S)nnc2[C@H]1NN C13H21N5O2S2
H 3.4060 -1.5705 -1.2252
S -0.5784 -5.3677 2.3831
C -1.7026 2.1745 -0.2027
H -3.3290 3.2974 -1.9199
C 3.7300 -1.0898 -0.2996
H 0.4274 2.3910 2.0337
H -2.0813 4.4558 -1.4229
H 3.3466 0.7098 0.8114
H 2.8534 0.7438 -2.2022
H -3.8641 -1.1122 0.8847
C -1.4260 -0.2789 -0.4446
H 1.1955 -0.6538 -0.7961
H -1.0364 -0.3309 -1.4656
C -2.2742 3.5503 -1.9919
S 1.2030 2.6332 0.9710
H 4.8022 -0.9128 -0.3762
H -1.6682 -5.9145 1.8328
H 0.8655 -0.0727 2.1301
C -1.0685 -1.5708 0.2907
N -1.7854 -3.7343 0.6777
H -1.0404 0.8930 1.3081
C 3.2905 1.1458 -1.2848
O -1.4780 2.4723 -1.4919
H 0.6883 1.6209 -1.0763
N -3.4676 -0.1936 0.7282
H -4.2043 0.4964 0.7583
C 1.4792 -0.0205 0.0558
H 1.9943 -1.3367 1.7232
C 0.0414 -1.7768 1.1415
C 0.6145 1.2408 -0.0587
H -1.9795 3.6758 -3.0274
H 4.3671 1.2169 -1.4361
N -2.8698 -0.1275 -0.5728
H -3.2193 -0.8834 -1.1475
N 0.1749 -2.9363 1.7678
C -0.8683 0.9843 0.2358
N -1.9287 -2.5591 0.0743
O -2.4613 2.7842 0.5032
H 3.5704 -1.7940 0.5150
C 2.9872 0.2297 -0.1025
C -0.7618 -3.8569 1.5189
H 2.9135 2.1572 -1.1429
C 1.1423 -0.7794 1.3424

### COC(=O)[C@@H]1[C@@H](S)[C@H](C(C)C)Cc2nc(S)nnc2[C@H]1NN, C13H21N5O2S2

Frequencies (harmonic, cm-1): 26, 39, 51, 57, 67, 77, 97, 113, 147, 152, 161, 174, 189, 206, 216, 219, 225, 234, 240, 252, 277, 290, 306, 327, 333, 337, 381, 389, 402, 415, 423, 440, 454, 516, 535, 554, 571, 626, 664, 690, 740, 749, 764, 803, 814, 856, 862, 885, 921, 932, 938, 940, 950, 973, 977, 986, 1013, 1024, 1057, 1072, 1076, 1106, 1128, 1136, 1157, 1168, 1175, 1183, 1203, 1213, 1218, 1224, 1232, 1245, 1269, 1290, 1311, 1313, 1334, 1350, 1355, 1361, 1372, 1381, 1390, 1396, 1404, 1411, 1429, 1478, 1484, 1492, 1496, 1505, 1507, 1515, 1519, 1533, 1566, 1581, 1662, 1783, 2712, 2715, 3004, 3031, 3032, 3035, 3049, 3063, 3065, 3066, 3077, 3104, 3110, 3113, 3117, 3141, 3150, 3183, 3451, 3528, 3578
Zero-point energy: 912 kJ/mol
Entropy at 298.15 K (vibrations below 60 cm^-1 counted as 60): 664.9 J/(mol K)
Rotational constants (GHz): 0.295, 0.189, 0.129

43
COC(=O)[C@@H]1[C@@H](S)[C@H](C(C)C)Cc2nc(S)nnc2[C@H]1NN C13H21N5O2S2
H 0.6751 -0.7827 -1.6665
C 0.7186 2.4788 0.9365
S 1.1989 -5.4926 0.9311
C -1.1300 -1.3089 -0.6159
C -0.2491 -1.9822 0.3777
H 1.6835 4.9007 1.1918
N 0.6154 0.7616 2.8515
H 0.3906 3.2782 -1.3935
H 0.0772 -2.0933 -3.5846
N 0.0100 -3.2683 0.2301
H -1.6028 -2.0900 -1.2041
H -1.6203 -2.3750 -3.1994
H -0.8927 0.6958 4.1279
H -0.3626 0.3778 -3.5335
H -2.7951 0.2844 -3.9213
N 1.1958 -1.8387 2.2565
H -3.0518 -0.3819 -2.3154
H -0.1274 -0.7590 3.9658
C -0.3268 -0.3577 -1.5323
H -1.1552 1.4307 -0.6445
C 2.0529 4.1372 1.8711
C 0.6636 1.0496 0.4243
H 1.6823 0.7207 0.2104
C 0.3553 -1.2548 1.4193
H -1.1894 -1.5424 -4.6809
H 3.1059 4.2841 2.0792
C -0.9217 -1.6584 -3.6312
C 0.0893 0.2221 1.6048
H -1.9179 -0.7501 -0.1054
N 0.0063 0.2457 4.0276
C 0.8684 -3.7858 1.1251
C -2.3906 0.2508 -2.9102
H 1.6014 0.5457 2.9260
O -0.2462 3.1983 1.0196
H -2.4248 1.2627 -2.5079
O 1.9586 2.8422 1.2647
C -0.9702 -0.3009 -2.9344
H 1.4696 4.1554 2.7881
H 2.0378 -5.5381 1.9721
S 0.6055 2.1590 -2.0925
N 1.4725 -3.1379 2.1160
C -0.1679 1.0260 -0.8733
H -0.9918 0.3915 1.6295

### COC(=O)[C@@H]1[C@H](S)[C@@H](C(C)C)Cc2nc(S)nnc2[C@@H]1NN, C13H21N5O2S2

Frequencies (harmonic, cm-1): 27, 35, 36, 55, 71, 84, 105, 120, 147, 150, 160, 173, 188, 192, 217, 223, 227, 232, 241, 253, 283, 298, 307, 332, 332, 361, 384, 392, 395, 402, 435, 437, 453, 515, 552, 566, 585, 630, 670, 697, 721, 728, 775, 793, 821, 855, 862, 879, 910, 921, 931, 934, 944, 971, 974, 984, 1006, 1021, 1037, 1056, 1080, 1116, 1131, 1136, 1161, 1165, 1185, 1188, 1215, 1218, 1220, 1237, 1240, 1251, 1273, 1287, 1296, 1300, 1327, 1345, 1352, 1364, 1376, 1383, 1395, 1405, 1411, 1417, 1428, 1480, 1485, 1492, 1497, 1504, 1508, 1515, 1519, 1533, 1564, 1582, 1662, 1780, 2700, 2715, 3025, 3030, 3033, 3039, 3043, 3068, 3069, 3074, 3076, 3102, 3109, 3110, 3113, 3132, 3155, 3187, 3454, 3558, 3580
Zero-point energy: 912 kJ/mol
Entropy at 298.15 K (vibrations below 60 cm^-1 counted as 60): 660.9 J/(mol K)
Rotational constants (GHz): 0.288, 0.209, 0.161

43
COC(=O)[C@@H]1[C@H](S)[C@@H](C(C)C)Cc2nc(S)nnc2[C@@H]1NN C13H21N5O2S2
C 0.5102 -2.9359 1.0443
H 0.6370 -0.8423 1.4527
H -2.7348 0.2855 -0.0358
O -0.5254 1.1682 2.0260
H 0.2807 -4.9552 0.3266
H -1.0970 -0.1776 -1.9559
C -1.5366 3.5641 1.7027
N 2.5453 0.7892 -0.5787
C -1.2909 1.3169 1.1051
C 0.2589 -1.4670 0.6415
H 0.5480 -1.5147 -1.5125
H 2.2836 -2.4110 2.1857
C 0.0993 -3.9405 -0.0271
C 0.3018 1.2211 -1.1788
H -2.1162 4.4121 1.3585
H -0.1098 -3.1186 1.9218
H -0.7226 2.3003 -3.3156
C 1.3282 0.3312 -0.8045
H -0.9598 -3.8693 -0.2750
H 2.6484 -3.1425 0.6223
N -2.0577 1.6339 -1.9450
O -1.9127 2.4735 0.8479
H -0.4722 3.7602 1.6050
C -1.6484 0.2753 0.0631
H -1.5884 -0.8728 2.8028
H -1.6384 -1.8026 -0.3153
N -1.7052 2.0516 -3.2568
S 4.3079 2.7174 -0.4167
C -1.1153 0.7171 -1.3259
S -2.2414 -1.6434 1.9240
N 1.7647 2.9876 -1.1091
N 0.5340 2.5131 -1.3303
C 1.0666 -1.1281 -0.6315
C 2.6962 2.1156 -0.7363
C 1.9589 -3.1636 1.4668
H 2.0577 -4.1422 1.9360
H 0.6761 -3.8089 -0.9441
H -1.8956 1.2877 -3.8899
H -2.1412 2.4693 -1.3826
H 3.9839 3.9853 -0.6936
C -1.2449 -1.1536 0.4726
H -1.7710 3.3268 2.7363
H 2.0379 -1.6132 -0.5805